**Bond lengths and angles (calculated, isolated molecules, atoms numbered as in the SMILES, hydrogens last)**

CC(=O)NC1=CCC[C@H]1c1ccccc1:

| bond | length (Å) |
| --- | --- |
| C1-C2 | 1.510 |
| C2=O3 | 1.215 |
| C2-N4 | 1.370 |
| N4-C5 | 1.395 |
| C5=C6 | 1.339 |
| C6-C7 | 1.505 |
| C7-C8 | 1.537 |
| C8-C9 | 1.540 |
| C9-C10 | 1.508 |
| C10:C11 | 1.393 |
| C11:C12 | 1.393 |
| C12:C13 | 1.389 |
| C13:C14 | 1.393 |
| C14:C15 | 1.388 |
| C9-C5 | 1.515 |
| C15:C10 | 1.398 |

| angle | value (degrees) |
| --- | --- |
| C1-C2-O3 | 122.5 |
| C1-C2-N4 | 114.5 |
| O3-C2-N4 | 123.0 |
| C2-N4-C5 | 126.2 |
| N4-C5-C6 | 129.9 |
| N4-C5-C9 | 117.4 |
| C6-C5-C9 | 112.6 |
| C5-C6-C7 | 110.4 |
| C6-C7-C8 | 103.2 |
| C7-C8-C9 | 105.3 |
| C8-C9-C10 | 114.6 |
| C8-C9-C5 | 101.5 |
| C10-C9-C5 | 114.2 |
| C9-C10-C11 | 121.1 |

CC(=O)NC1=CCC[C@H]1c1cccs1:

| bond | length (Å) |
| --- | --- |
| C1-C2 | 1.510 |
| C2=O3 | 1.215 |
| C2-N4 | 1.370 |
| N4-C5 | 1.393 |
| C5=C6 | 1.338 |
| C6-C7 | 1.505 |
| C7-C8 | 1.536 |
| C8-C9 | 1.538 |
| C9-C10 | 1.497 |
| C10:C11 | 1.369 |
| C11:C12 | 1.424 |
| C12:C13 | 1.364 |
| C13:S14 | 1.713 |
| C9-C5 | 1.517 |
| S14:C10 | 1.725 |

| angle | value (degrees) |
| --- | --- |
| C1-C2-O3 | 122.5 |
| C1-C2-N4 | 114.6 |
| O3-C2-N4 | 122.9 |
| C2-N4-C5 | 126.1 |
| N4-C5-C6 | 130.4 |
| N4-C5-C9 | 117.2 |
| C6-C5-C9 | 112.3 |
| C5-C6-C7 | 110.4 |
| C6-C7-C8 | 103.3 |
| C7-C8-C9 | 105.0 |
| C8-C9-C10 | 116.0 |
| C8-C9-C5 | 101.7 |
| C10-C9-C5 | 114.1 |
| C9-C10-C11 | 127.7 |

CC(=O)N[C@H]1CCC=C1B(O)O:

| bond | length (Å) |
| --- | --- |
| C1-C2 | 1.509 |
| C2=O3 | 1.217 |
| C2-N4 | 1.366 |
| N4-C5 | 1.461 |
| C5-C6 | 1.540 |
| C6-C7 | 1.537 |
| C7-C8 | 1.503 |
| C8=C9 | 1.341 |
| C9-B10 | 1.557 |
| B10-O11 | 1.367 |
| B10-O12 | 1.361 |
| C9-C5 | 1.516 |

| angle | value (degrees) |
| --- | --- |
| C1-C2-O3 | 122.4 |
| C1-C2-N4 | 115.5 |
| O3-C2-N4 | 122.0 |
| C2-N4-C5 | 121.0 |
| N4-C5-C6 | 114.3 |
| N4-C5-C9 | 108.7 |
| C6-C5-C9 | 104.0 |
| C5-C6-C7 | 105.5 |
| C6-C7-C8 | 102.9 |
| C7-C8-C9 | 113.3 |
| C8-C9-B10 | 126.3 |
| C8-C9-C5 | 109.8 |
| B10-C9-C5 | 123.7 |
| C9-B10-O11 | 121.9 |

CC(=O)N[C@H]1CCC=C1C(=O)O:

| bond | length (Å) |
| --- | --- |
| C1-C2 | 1.509 |
| C2=O3 | 1.220 |
| C2-N4 | 1.360 |
| N4-C5 | 1.460 |
| C5-C6 | 1.544 |
| C6-C7 | 1.540 |
| C7-C8 | 1.496 |
| C8=C9 | 1.337 |
| C9-C10 | 1.465 |
| C10=O11 | 1.210 |
| C10-O12 | 1.348 |
| C9-C5 | 1.509 |

| angle | value (degrees) |
| --- | --- |
| C1-C2-O3 | 121.9 |
| C1-C2-N4 | 115.3 |
| O3-C2-N4 | 122.8 |
| C2-N4-C5 | 123.2 |
| N4-C5-C6 | 115.0 |
| N4-C5-C9 | 112.5 |
| C6-C5-C9 | 102.9 |
| C5-C6-C7 | 106.6 |
| C6-C7-C8 | 103.8 |
| C7-C8-C9 | 112.0 |
| C8-C9-C10 | 127.3 |
| C8-C9-C5 | 112.4 |
| C10-C9-C5 | 120.3 |
| C9-C10-O11 | 123.8 |